## Acidities (computed, isolated molecules, 298.15 K, ±1.9 kJ/mol)

### CC(C)C1CC1=O

| ion formed | atom | deprotonation enthalpy (kJ/mol) |
| --- | --- | --- |
| CC(C)C1[CH-]C1=O | C | 1531 |
| CC(C)[C-]1CC1=O | C | 1538 |

### COC(=O)C1CC1=O

| ion formed | atom | deprotonation enthalpy (kJ/mol) |
| --- | --- | --- |
| COC(=O)[C-]1CC1=O | C | 1453 |